Conformers of C[C@H]1NCC[C@H]1/C=N\O, calculated (gas phase, atoms numbered as in the SMILES, hydrogens last, ±0.1 kcal/mol)

| conformer | shape | energy above the lowest (kcal/mol) |
| --- | --- | --- |
| 1 | C5-C6-C7-N8 -143°; C7-N8-O9-H21 178° | 0.00 |
| 2 | C5-C6-C7-N8 -162°; C7-N8-O9-H21 178° | 0.57 |
| 3 | C5-C6-C7-N8 56°; C7-N8-O9-H21 -178°; hydrogen bond N3-H···O9 2.29 Å | 0.95 |
| 4 | C5-C6-C7-N8 -163°; C7-N8-O9-H21 178° | 1.32 |